**Conformers, computed (gas phase, atoms numbered as in the SMILES, hydrogens last, ±0.004 eV)**

C#CCC(=O)/C(=C/C=C)c1ccc([N+](=O)[O-])cc1

{"conformer": "1", "shape": "C2-C3-C4-O5 -113°; C3-C4-C6-C7 2°; C6-C7-C8-C9 -178°; C4-C6-C10-C11 -124°; C12-C13-N14-O15 -180°", "relative_energy_ev": 0.000}
{"conformer": "2", "shape": "C2-C3-C4-O5 -115°; C3-C4-C6-C7 4°; C6-C7-C8-C9 177°; C4-C6-C10-C11 -57°; C12-C13-N14-O15 -1°", "relative_energy_ev": 0.002}
{"conformer": "3", "shape": "C2-C3-C4-O5 -119°; C3-C4-C6-C7 -161°; C6-C7-C8-C9 -178°; C4-C6-C10-C11 -117°; C12-C13-N14-O15 1°", "relative_energy_ev": 0.024}
{"conformer": "4", "shape": "C2-C3-C4-O5 -2°; C3-C4-C6-C7 3°; C6-C7-C8-C9 178°; C4-C6-C10-C11 123°; C12-C13-N14-O15 179°", "relative_energy_ev": 0.059}
{"conformer": "5", "shape": "C2-C3-C4-O5 -5°; C3-C4-C6-C7 -169°; C6-C7-C8-C9 -179°; C4-C6-C10-C11 -108°; C12-C13-N14-O15 1°", "relative_energy_ev": 0.069}

C#CCC(=O)/C(=C\C=C)c1ccc([N+](=O)[O-])cc1

{"conformer": "1", "shape": "C2-C3-C4-O5 -132°; C3-C4-C6-C7 -139°; C6-C7-C8-C9 -180°; C4-C6-C10-C11 -134°; C12-C13-N14-O15 -1°", "relative_energy_ev": 0.000}
{"conformer": "2", "shape": "C2-C3-C4-O5 -68°; C3-C4-C6-C7 143°; C6-C7-C8-C9 179°; C4-C6-C10-C11 -44°; C12-C13-N14-O15 -180°", "relative_energy_ev": 0.049}
{"conformer": "3", "shape": "C2-C3-C4-O5 -5°; C3-C4-C6-C7 131°; C6-C7-C8-C9 -179°; C4-C6-C10-C11 -41°; C12-C13-N14-O15 -1°", "relative_energy_ev": 0.057}
{"conformer": "4", "shape": "C2-C3-C4-O5 6°; C3-C4-C6-C7 80°; C6-C7-C8-C9 -179°; C4-C6-C10-C11 146°; C12-C13-N14-O15 -178°", "relative_energy_ev": 0.079}
{"conformer": "5", "shape": "C2-C3-C4-O5 122°; C3-C4-C6-C7 -72°; C6-C7-C8-C9 -39°; C4-C6-C10-C11 -141°; C12-C13-N14-O15 -1°", "relative_energy_ev": 0.136}

C#CCC(=O)/C(=C/C=C)c1ccccc1

{"conformer": "1", "shape": "C2-C3-C4-O5 -115°; C3-C4-C6-C7 -159°; C6-C7-C8-C9 -178°; C4-C6-C10-C11 -115°", "relative_energy_ev": 0.000}
{"conformer": "2", "shape": "C2-C3-C4-O5 115°; C3-C4-C6-C7 -3°; C6-C7-C8-C9 -177°; C4-C6-C10-C11 57°", "relative_energy_ev": 0.001}
{"conformer": "3", "shape": "C2-C3-C4-O5 0°; C3-C4-C6-C7 180°; C6-C7-C8-C9 180°; C4-C6-C10-C11 -90°", "relative_energy_ev": 0.023}